Relaxed molecules, calculated positions (Å). Atoms in the order of the SMILES, hydrogens last

# Cc1ccc(C[SiH2]CO)cc1

25
Cc1ccc(C[SiH2]CO)cc1
C -1.586 3.007 1.906
C -1.269 1.762 1.128
C -1.605 0.501 1.616
C -1.337 -0.650 0.883
C -0.727 -0.576 -0.370
C -0.393 -1.818 -1.147
Si 1.280 -2.497 -0.644
C 2.585 -1.164 -0.884
O 2.502 -0.724 -2.246
C -0.381 0.685 -0.856
C -0.651 1.833 -0.119
H -1.558 2.819 2.978
H -2.583 3.378 1.662
H -0.875 3.799 1.680
H -2.081 0.416 2.585
H -1.606 -1.617 1.289
H -0.353 -1.600 -2.215
H -1.154 -2.587 -0.997
H 1.626 -3.684 -1.456
H 1.271 -2.875 0.787
H 2.395 -0.337 -0.192
H 3.578 -1.563 -0.658
H 3.184 -0.067 -2.393
H 0.112 0.762 -1.817
H -0.375 2.800 -0.520

Aromatic bonds: C2:C3, C2:C11, C3:C4, C4:C5, C5:C10, C10:C11

# CC(C)(C)/C=C/C=C\N

24
CC(C)(C)/C=C/C=C\N
C -1.160 1.501 0.624
C -1.169 0.003 0.911
C -2.490 -0.597 0.420
C -1.055 -0.222 2.422
C -0.036 -0.721 0.234
C 0.899 -0.195 -0.571
C 1.960 -0.972 -1.183
C 2.885 -0.485 -2.031
N 3.023 0.843 -2.426
H -1.993 1.980 1.138
H -0.236 1.964 0.972
H -1.265 1.700 -0.443
H -2.616 -0.430 -0.650
H -2.519 -1.673 0.600
H -3.334 -0.143 0.942
H -0.136 0.214 2.811
H -1.901 0.234 2.939
H -1.051 -1.288 2.655
H 0.003 -1.790 0.431
H 0.874 0.871 -0.769
H 2.016 -2.023 -0.937
H 3.648 -1.143 -2.420
H 3.461 0.963 -3.323
H 2.194 1.406 -2.344

Double bonds: C5=C6, C7=C8

# O=C(Cc1ccncc1)/N=C/S

20
O=C(Cc1ccncc1)/N=C/S
O 1.262 -1.090 2.403
C 0.444 -0.384 1.867
C -0.819 -0.910 1.220
C -0.742 -0.721 -0.272
C -0.144 -1.684 -1.081
C -0.051 -1.454 -2.447
N -0.501 -0.351 -3.049
C -1.073 0.567 -2.266
C -1.214 0.432 -0.890
N 0.551 1.030 1.799
C 1.731 1.470 1.603
S 2.128 3.154 1.558
H -1.667 -0.357 1.624
H -0.911 -1.963 1.475
H 0.244 -2.598 -0.654
H 0.408 -2.194 -3.092
H -1.435 1.457 -2.764
H -1.681 1.217 -0.310
H 2.586 0.812 1.445
H 0.884 3.568 1.830

Double bonds: O1=C2, N10=C11
Aromatic bonds: C4:C5, C4:C9, C5:C6, C6:N7, N7:C8, C8:C9